## Isomers (calculated, isolated molecules, 298.15 K, from a machine-learned potential, ±1.5 kJ/mol)

### C5H5BrO3

{"isomer": "C#C[C@H](O)C(=O)OCBr", "delta_h_relative_to_the_lowest_isomer_listed_kj_per_mol": 189.1}
{"isomer": "O=C=C(CBr)CC(=O)O", "delta_h_relative_to_the_lowest_isomer_listed_kj_per_mol": 24.3}
{"isomer": "O=C[C@H]1C[C@H](Br)OC1=O", "delta_h_relative_to_the_lowest_isomer_listed_kj_per_mol": 0.0}

### C16H18N4OS2

{"isomer": "CS[C@H]1c2ncsc2CC[C@H]1/N=C(\\NC(C)=O)c1cccnc1", "delta_h_relative_to_the_lowest_isomer_listed_kj_per_mol": 2.3}
{"isomer": "CS[C@H]1c2ncsc2CC[C@@H]1/N=C(/NC(C)=O)c1cccnc1", "delta_h_relative_to_the_lowest_isomer_listed_kj_per_mol": 0.0}
{"isomer": "CS[C@H]1c2ncsc2CC[C@H]1/N=C(/NC(C)=O)c1cccnc1", "delta_h_relative_to_the_lowest_isomer_listed_kj_per_mol": 5.5}